Conformers, computed (isolated molecules, atoms numbered as in the SMILES, hydrogens last, machine-learned potential, ±0.1 kcal/mol):

C#CC[C@H](O)CF:

{"conformer": "1", "shape": "C2-C3-C4-O5 -176°; C3-C4-O5-H12 -174°; C3-C4-C6-F7 177°", "delta_e_kcal_per_mol": 0.00}
{"conformer": "2", "shape": "C2-C3-C4-O5 -59°; C3-C4-O5-H12 53°; C3-C4-C6-F7 -62°", "delta_e_kcal_per_mol": 0.42}
{"conformer": "3", "shape": "C2-C3-C4-O5 -58°; C3-C4-O5-H12 50°; C3-C4-C6-F7 51°", "delta_e_kcal_per_mol": 1.11}
{"conformer": "4", "shape": "C2-C3-C4-O5 68°; C3-C4-O5-H12 -173°; C3-C4-C6-F7 -179°", "delta_e_kcal_per_mol": 1.20}
{"conformer": "5", "shape": "C2-C3-C4-O5 61°; C3-C4-O5-H12 -55°; C3-C4-C6-F7 -172°", "delta_e_kcal_per_mol": 2.03}

C#CC[C@H](O)CN[N+](=O)[O-]:

{"conformer": "1", "shape": "C2-C3-C4-O5 -58°; C3-C4-O5-H15 58°; C3-C4-C6-N7 179°; C4-C6-N7-N8 69°; C6-N7-N8-O9 -155°", "delta_e_kcal_per_mol": 0.00}
{"conformer": "2", "shape": "C2-C3-C4-O5 -59°; C3-C4-O5-H15 50°; C3-C4-C6-N7 65°; C4-C6-N7-N8 -85°; C6-N7-N8-O9 156°", "delta_e_kcal_per_mol": 0.32}
{"conformer": "3", "shape": "C2-C3-C4-O5 -58°; C3-C4-O5-H15 56°; C3-C4-C6-N7 179°; C4-C6-N7-N8 -177°; C6-N7-N8-O9 -25°", "delta_e_kcal_per_mol": 0.47}
{"conformer": "4", "shape": "C2-C3-C4-O5 -57°; C3-C4-O5-H15 51°; C3-C4-C6-N7 66°; C4-C6-N7-N8 179°; C6-N7-N8-O9 -157°", "delta_e_kcal_per_mol": 0.63}
{"conformer": "5", "shape": "C2-C3-C4-O5 60°; C3-C4-O5-H15 -62°; C3-C4-C6-N7 174°; C4-C6-N7-N8 -78°; C6-N7-N8-O9 156°", "delta_e_kcal_per_mol": 1.96}